Conformers, calculated (isolated molecules, atoms numbered as in the SMILES, hydrogens last, machine-learned potential, ±0.4 kJ/mol)

CCO[C@H]1[C@@H](C(=O)N(B(O)O)c2ccccc2)CCC[C@@H]1C#N

conformer	shape	relative energy (kJ/mol)
1	C1-C2-O3-C4 -76°; C2-O3-C4-C5 130°; C4-C5-C6-O7 56°; C5-C6-N8-B9 -179°; C6-N8-B9-O10 -179°; O3 on C4 equatorial; C6 on C5 axial; C22 on C21 equatorial; hydrogen bond O11-H···O7 1.77 Å	0.00
2	C1-C2-O3-C4 -82°; C2-O3-C4-C5 139°; C4-C5-C6-O7 98°; C5-C6-N8-B9 172°; C6-N8-B9-O10 0°; O3 on C4 axial; C6 on C5 equatorial; C22 on C21 axial; hydrogen bond O10-H···O7 1.78 Å	4.83
3	C1-C2-O3-C4 80°; C2-O3-C4-C5 96°; C4-C5-C6-O7 57°; C5-C6-N8-B9 -179°; C6-N8-B9-O10 0°; O3 on C4 equatorial; C6 on C5 axial; C22 on C21 equatorial; hydrogen bond O10-H···O7 1.79 Å	8.80
4	C1-C2-O3-C4 83°; C2-O3-C4-C5 89°; C4-C5-C6-O7 66°; C5-C6-N8-B9 -26°; C6-N8-B9-O10 -12°; O3 on C4 equatorial; C6 on C5 axial; C22 on C21 equatorial	48.64

COCOCOCC(F)F

conformer	shape	relative energy (kJ/mol)
1	C1-O2-C3-O4 -67°; O2-C3-O4-C5 -70°; C3-O4-C5-O6 -71°; O4-C5-O6-C7 -69°; C5-O6-C7-C8 -97°	0.00
2	C1-O2-C3-O4 65°; O2-C3-O4-C5 64°; C3-O4-C5-O6 -92°; O4-C5-O6-C7 -72°; C5-O6-C7-C8 -98°	7.04
3	C1-O2-C3-O4 95°; O2-C3-O4-C5 -87°; C3-O4-C5-O6 84°; O4-C5-O6-C7 63°; C5-O6-C7-C8 -98°	7.41
4	C1-O2-C3-O4 68°; O2-C3-O4-C5 71°; C3-O4-C5-O6 76°; O4-C5-O6-C7 86°; C5-O6-C7-C8 -63°	7.85
5	C1-O2-C3-O4 70°; O2-C3-O4-C5 178°; C3-O4-C5-O6 69°; O4-C5-O6-C7 64°; C5-O6-C7-C8 -168°	10.18